Computed tautomeric equilibria (isolated molecules, 298.15 K, ±0.02 eV):

tautomer A: tautomer B | ΔH (A to B) (eV) | ΔG (A to B) (eV)
Sc1cnc(-c2ccccc2)cn1: S=c1cnc(-c2ccccc2)c[nH]1 | 0.134 | 0.156